**Computed geometry (isolated molecules, Å, at the energy minimum)**

38
C12H21N3SSi
H -1.4400 1.8876 1.0413
H -0.1680 -0.8824 -3.1169
C 2.2063 -1.9542 -0.8337
C 0.7840 0.0240 5.1653
N 1.4571 0.6010 4.1825
C 1.6167 -1.7037 -2.2176
H -2.3554 2.9926 0.0154
H -0.7766 -1.3803 5.7092
C 0.1678 -0.6014 2.7210
C -0.2287 -0.9037 4.9063
H -2.8634 -0.7219 -2.0563
C 0.2257 -1.0835 -2.1174
H 0.9416 0.9258 0.6299
H -3.7995 0.5785 -1.3267
S -0.2942 -1.0301 1.0933
H -0.6465 2.7694 -3.0506
Si -1.4039 1.1472 -1.3281
H -2.4014 2.6038 -3.0735
H 1.0632 0.3069 6.1694
N -0.5511 -1.2307 3.6724
H 1.5752 -2.6358 -2.7836
H -1.3920 1.3612 -3.8058
C -2.8774 0.0007 -1.2386
H -0.5947 3.0631 0.0308
H 1.6064 -2.7090 -0.3181
H -2.9118 -0.5498 -0.2992
H -0.4589 -1.8039 -1.6569
H 2.6184 -0.8706 1.0015
C -1.4654 2.0534 -2.9652
H 2.9051 0.0480 -0.4670
C 2.2324 -0.6787 0.0005
C 0.8573 -0.0189 0.0958
H 0.9462 0.8954 -1.7919
H 3.2161 -2.3577 -0.9186
C 0.2436 0.2110 -1.2927
C -1.4499 2.3860 0.0708
H 2.2696 -1.0217 -2.7714
N 1.1463 0.2824 2.9243
SMILES: C[Si](C)(C)[C@@H]1CCCC[C@@H]1Sc1nccnn1

31
C10H17NO3
H 0.9617 -0.3931 -2.1140
H 1.4143 1.7873 -0.2870
H -2.2895 -1.7444 2.8093
C 0.2765 -1.0688 0.9603
H -1.7268 0.2726 -0.3947
O -0.3137 2.4690 -1.9391
O 2.2078 -0.8067 2.3841
H -2.1669 -1.9234 1.0509
C -2.1531 0.1266 1.7199
C 1.7819 -1.2132 1.0944
H 1.5825 -1.1828 3.0121
N 0.6774 0.4585 -1.6661
H -1.5704 1.8019 0.4548
O -0.4171 -1.5726 2.0768
H 2.7063 -0.7011 -0.8203
H 0.4120 0.9106 1.6775
H 2.1224 -2.2314 0.8938
H -1.4392 0.8381 -3.8577
C 1.1325 0.7374 -0.3120
H -1.9005 0.6689 2.6334
H -0.0914 1.7808 -4.4774
H 3.1279 0.3533 0.5177
H -3.2308 0.2171 1.5741
H -0.0554 -1.6020 0.0547
C -1.3887 0.7319 0.5388
C -1.8167 -1.3452 1.9152
H 0.1278 0.0536 -4.1213
C 2.3102 -0.2021 0.0644
C 0.0790 0.4238 0.7561
C -0.3604 0.9724 -3.8029
C 0.0000 1.3832 -2.3958
SMILES: CC(=O)N[C@@H]1C[C@@H](O)[C@H]2OCCC[C@@H]21

31
C10H17NO3
H -2.5514 1.2237 -0.6578
C -0.2407 1.6480 1.7241
C 2.6272 -0.7144 -0.0712
C -0.4222 0.6716 -0.5797
H 4.5328 -1.6393 -0.1521
H 0.2576 -0.8670 0.7598
H -0.2458 2.7562 -0.1215
H -2.3077 2.2416 1.4975
H -3.2431 -1.3823 0.5602
C -0.8392 -1.6922 -0.9134
H 1.2340 1.8447 0.1563
H -0.5341 -1.9896 -1.9190
C 0.1490 1.8092 0.2575
C 0.1816 -0.7163 -0.3141
C 3.9462 -0.9584 -0.7632
O -3.2669 -1.6067 -0.3764
H 4.4858 -0.0154 -0.8223
C -1.8976 0.4213 -0.2988
O 2.5689 -0.3718 1.0986
N 1.5187 -0.8933 -0.8361
H -2.4653 -0.7478 -2.0042
H 0.3203 0.8258 2.1686
H 3.8374 -1.3707 -1.7641
H -2.0139 1.1658 2.8760
H -0.3074 0.8940 -1.6469
H -0.9424 -2.5990 -0.3219
C -2.1847 -0.9275 -0.9665
O -2.1104 0.2316 1.0931
H 1.6334 -1.1692 -1.7949
C -1.7288 1.3775 1.8479
H 0.0087 2.5502 2.2848
SMILES: CC(=O)N[C@@H]1C[C@@H](O)[C@H]2OCCC[C@H]21